Tautomeric equilibria, calculated (isolated molecules, 298.15 K, from a machine-learned potential, ±0.5 kcal/mol)

{"tautomer_a": "CC(C)C1CC(c2ccccc2)OC1=O", "tautomer_b": "CC(C)C1=C(O)OC(c2ccccc2)C1", "delta_h_a_to_b_kcal_per_mol": 24.4, "delta_g_a_to_b_kcal_per_mol": 23.7}
{"tautomer_a": "CC1CC(C#N)C(=O)O1", "tautomer_b": "CC1CC(C#N)=C(O)O1", "delta_h_a_to_b_kcal_per_mol": 14.6, "delta_g_a_to_b_kcal_per_mol": 14.4}
{"tautomer_a": "CC1CC(C#N)OC1=O", "tautomer_b": "CC1=C(O)OC(C#N)C1", "delta_h_a_to_b_kcal_per_mol": 23.1, "delta_g_a_to_b_kcal_per_mol": 22.2}
{"tautomer_a": "CC1CC(C(=O)O)C(=O)O1", "tautomer_b": "CC1CC(C(=O)O)=C(O)O1", "delta_h_a_to_b_kcal_per_mol": 9.4, "delta_g_a_to_b_kcal_per_mol": 9.5}
{"tautomer_a": "CC1CC(C(=O)O)C(=O)O1", "tautomer_b": "CC1CC(=C(O)O)C(=O)O1", "delta_h_a_to_b_kcal_per_mol": 10.0, "delta_g_a_to_b_kcal_per_mol": 10.0}
{"tautomer_a": "CC1CC(C(=O)O)OC1=O", "tautomer_b": "CC1=C(O)OC(C(=O)O)C1", "delta_h_a_to_b_kcal_per_mol": 24.0, "delta_g_a_to_b_kcal_per_mol": 23.6}
{"tautomer_a": "CC1CC(C(=O)O)OC1=O", "tautomer_b": "CC1CC(=C(O)O)OC1=O", "delta_h_a_to_b_kcal_per_mol": 23.7, "delta_g_a_to_b_kcal_per_mol": 22.5}
{"tautomer_a": "CC1CC(C(C)(C)C)C(=O)O1", "tautomer_b": "CC1CC(C(C)(C)C)=C(O)O1", "delta_h_a_to_b_kcal_per_mol": 25.1, "delta_g_a_to_b_kcal_per_mol": 24.5}
{"tautomer_a": "CC1CC(C(C)(C)C)OC1=O", "tautomer_b": "CC1=C(O)OC(C(C)(C)C)C1", "delta_h_a_to_b_kcal_per_mol": 24.0, "delta_g_a_to_b_kcal_per_mol": 23.4}
{"tautomer_a": "CC1CC(C(N)=O)OC1=O", "tautomer_b": "CC1=C(O)OC(C(=N)O)C1", "delta_h_a_to_b_kcal_per_mol": 36.7, "delta_g_a_to_b_kcal_per_mol": 36.0}
{"tautomer_a": "CC1CC(C(N)=O)OC1=O", "tautomer_b": "CC1=C(O)OC(C(N)=O)C1", "delta_h_a_to_b_kcal_per_mol": 24.5, "delta_g_a_to_b_kcal_per_mol": 23.6}
{"tautomer_a": "CC1CC(C(N)=O)OC1=O", "tautomer_b": "CC1CC(C(=N)O)OC1=O", "delta_h_a_to_b_kcal_per_mol": 12.9, "delta_g_a_to_b_kcal_per_mol": 13.2}
{"tautomer_a": "CC1CC(C(N)=O)OC1=O", "tautomer_b": "CC1CC(=C(N)O)OC1=O", "delta_h_a_to_b_kcal_per_mol": 25.5, "delta_g_a_to_b_kcal_per_mol": 25.3}